**Calculated electron affinities of radicals (isolated molecules, 298.15 K, ±2 kJ/mol)**

{"radical": "CC(=O)OC(C)CCC[NH]", "anion": "CC(=O)OC(C)CCC[NH-]", "electron_affinity_kj_per_mol": 85.3}
{"radical": "C=Cc1ccncc1C[NH]", "anion": "C=Cc1ccncc1C[NH-]", "electron_affinity_kj_per_mol": 127.6}
{"radical": "[NH]c1ccc(O)nc1", "anion": "[NH-]c1ccc(O)nc1", "electron_affinity_kj_per_mol": 157.0}
{"radical": "COCC(C[CH]C=O)C1CC1", "anion": "COCC(C[CH-]C=O)C1CC1", "electron_affinity_kj_per_mol": 179.0}
{"radical": "[CH2]C(=O)OC(C)CCCN", "anion": "[CH2-]C(=O)OC(C)CCCN", "electron_affinity_kj_per_mol": 189.7}
{"radical": "Nc1ccc([O])nc1", "anion": "Nc1ccc([O-])nc1", "electron_affinity_kj_per_mol": 209.8}
{"radical": "[O]Cc1cccc(C(=O)C[N+](=O)[O-])c1", "anion": "O=C(C[N+](=O)[O-])c1cccc(C[O-])c1", "electron_affinity_kj_per_mol": 269.8}
{"radical": "COCNC(=O)[N]CSC", "anion": "COCNC(=O)[N-]CSC", "electron_affinity_kj_per_mol": 276.7}
{"radical": "COC[N]C(=O)NCSC", "anion": "COC[N-]C(=O)NCSC", "electron_affinity_kj_per_mol": 280.5}
{"radical": "N=CB([O])O", "anion": "N=CB([O-])O", "electron_affinity_kj_per_mol": 321.1}